**Electron affinities of radicals (computed, gas phase, 298.15 K, from a machine-learned potential, ±0.5 kcal/mol)**

radical: anion | electron affinity (kcal/mol)
C=C(C)C1=CC=C(Cc2ccccc2)[N]1: C=C(C)c1ccc(Cc2ccccc2)[n-]1 | 50.5
[CH2]S(=O)C=CC=N: [CH2-]S(=O)C=CC=N | 51.5
[CH2]C(=O)OCP(=O)(OC)OC: [CH2-]C(=O)OCP(=O)(OC)OC | 53.2
[S]c1csc(S)n1: [S-]c1csc(S)n1 | 57.4
[CH2]C(=O)CC(=O)C=CC(F)F: [CH2-]C(=O)CC(=O)C=CC(F)F | 58.0
O=[N+]([O-])COCOC[S]: O=[N+]([O-])COCOC[S-] | 61.6
[S]c1nc(S)cs1: [S-]c1nc(S)cs1 | 66.0
CC(=O)[CH]C(=O)C=CC(F)F: CC(=O)[CH-]C(=O)C=CC(F)F | 74.0
[O]C(F)C=CC=O: O=CC=CC([O-])F | 78.0